Enthalpies of isomers, calculated (isolated molecules, 298.15 K)

C8H12N2O (±0.9 kJ/mol)

isomer,relative enthalpy (kJ/mol)
C=C(C)C/C(=N/CC#N)OC,14
C=C(C)C/C(=N\CC#N)OC,0

C16H24N2O3 (±4 kJ/mol)

isomer,relative enthalpy (kJ/mol)
OCC[C@]1(OCc2ccncn2)CC[C@@H]2COCC[C@H]2C1,35
COC(=O)c1cn[nH]c1CCC[C@H]1CC[C@H]2COCC[C@@H]12,0

C13H15ClN8O2 (±1.4 kJ/mol)

isomer,relative enthalpy (kJ/mol)
O=C(N[C@H]1CC[C@H](Cl)CN1C(=O)Nc1ccnnc1)c1c[nH]nn1,3
O=C(N[C@H]1CC[C@@H](Cl)CN1C(=O)Nc1ccnnc1)c1c[nH]nn1,0

C9H10O2 (±0.9 kJ/mol)

isomer,relative enthalpy (kJ/mol)
C=C(/C=C\CO)c1ccco1,4
C=C(/C=C/CO)c1ccco1,0

C9H14O3 (±0.9 kJ/mol)

isomer,relative enthalpy (kJ/mol)
CC(=O)O[C@H]1C[C@H]1/C=C\CCO,9
CC(=O)O[C@H]1C[C@H]1/C=C/CCO,6
CC(=O)O[C@H]1C[C@@H]1/C=C/CCO,5
CC(=O)O[C@H]1C[C@@H]1/C=C\CCO,0

C9H18OSi (±0.9 kJ/mol)

isomer,relative enthalpy (kJ/mol)
C[Si](C)(C)O/C=C/C1CCC1,1
C[Si](C)(C)O/C=C\C1CCC1,0